Electron affinities of radicals, calculated (gas phase, 298.15 K, ±0.6 kcal/mol)

radical,anion,electron affinity (kcal/mol)
COc1cccc2ccc(C[NH])cc12,COc1cccc2ccc(C[NH-])cc12,25.4
[CH2]S(=O)(=O)c1cc(Cc2ccccc2)n[nH]1,[CH2-]S(=O)(=O)c1cc(Cc2ccccc2)n[nH]1,62.4
[CH2]C(=O)Oc1cc(Cl)nc(Br)c1,[CH2-]C(=O)Oc1cc(Cl)nc(Br)c1,65.8
CS(=O)(=O)C1=CC(Cc2ccccc2)=N[N]1,CS(=O)(=O)c1cc(Cc2ccccc2)n[n-]1,89.3